**Geometry and vibrations, computed (isolated molecules, Å, at the energy minimum)**

N#CC[C@@H](O)c1ccc(F)cc1, C9H8FNO:

20
N#CC[C@@H](O)c1ccc(F)cc1
H -1.7714 0.9883 -1.5244
H -0.2882 2.0804 0.4937
H 1.0720 -2.3633 2.1916
C -1.1448 0.2753 -2.0593
C -1.6932 -1.0685 -1.8991
H -0.2278 1.6297 2.9469
C 0.2875 0.3630 -1.5279
O 0.7102 1.6695 -1.8786
C 0.0060 1.1072 0.8621
C 0.4235 -0.3861 2.6712
H 0.8928 -0.3879 -2.0452
F 0.4568 -0.6228 3.9912
N -2.0948 -2.1443 -1.7679
C 0.3602 0.1070 -0.0435
H 1.0153 -1.9246 -0.2596
H -1.1497 0.5417 -3.1152
C 0.0385 0.8680 2.2297
C 0.7456 -1.1416 0.4367
C 0.7783 -1.4004 1.8024
H 1.5833 1.8094 -1.5050

Frequencies (harmonic, cm-1): 34, 51, 111, 142, 194, 237, 293, 327, 371, 403, 418, 422, 448, 518, 563, 581, 643, 729, 745, 834, 845, 855, 952, 960, 972, 984, 1033, 1041, 1089, 1118, 1176, 1192, 1233, 1269, 1274, 1313, 1322, 1335, 1391, 1414, 1455, 1476, 1553, 1646, 1660, 2302, 3022, 3071, 3125, 3186, 3192, 3218, 3220, 3835
Zero-point energy: 400 kJ/mol
Entropy at 298.15 K (vibrations below 60 cm^-1 counted as 60): 429.2 J/(mol K)
Rotational constants (GHz): 1.582, 0.591, 0.488

C1C[C@@H]2C[C@@H]3CCS[C@@H]3C[C@@H]2CN1, C11H19NS:

32
C1C[C@@H]2C[C@@H]3CCS[C@@H]3C[C@@H]2CN1
H 2.3584 -1.3566 -2.6623
C 1.9653 -1.0732 -0.5624
C -0.2490 -1.2419 -2.3866
H 2.9764 -0.7258 -0.3381
H 0.1484 -0.6922 -3.2559
C -0.3572 -0.2684 -1.2190
H 1.6444 -1.6984 0.2739
S -2.1104 0.0393 2.4653
H -2.1252 -1.2503 -0.4206
H 1.7117 1.5159 0.8569
H -1.2431 -1.6044 -2.6520
C -0.4463 1.4976 0.9158
C -1.2252 -0.7514 -0.0589
N 0.5942 -2.3792 -2.0499
C -1.6025 0.4702 0.7782
H 0.2892 1.7755 2.9277
C 1.0284 0.1329 -0.6765
H 0.9943 0.0469 1.4797
H 2.5991 -2.8059 -1.6730
H -0.8352 0.6320 -1.6217
H -0.4265 3.2356 2.2533
H 1.4707 0.8393 -1.3869
C 1.9611 -1.9338 -1.8114
H -2.6780 2.3664 2.6055
C -0.5287 2.1510 2.3112
H -0.6792 -1.4784 0.5444
H -0.5834 2.2614 0.1461
C -1.8492 1.7557 2.9661
C 0.8952 0.8079 0.6991
H -1.8190 1.8161 4.0517
H 0.5740 -3.0514 -2.8041
H -2.4528 0.9674 0.3044

Frequencies (harmonic, cm-1): 54, 102, 139, 168, 215, 235, 302, 312, 350, 363, 401, 449, 462, 495, 549, 560, 607, 653, 708, 725, 765, 817, 848, 877, 901, 913, 918, 942, 966, 985, 998, 1023, 1034, 1041, 1071, 1088, 1092, 1126, 1137, 1155, 1168, 1183, 1189, 1196, 1209, 1230, 1246, 1279, 1290, 1294, 1309, 1317, 1332, 1334, 1343, 1352, 1359, 1366, 1376, 1395, 1400, 1412, 1433, 1480, 1482, 1486, 1491, 1496, 1501, 1510, 1513, 2920, 2928, 2998, 3013, 3014, 3020, 3031, 3037, 3044, 3047, 3050, 3068, 3070, 3079, 3085, 3092, 3095, 3124, 3538
Zero-point energy: 764 kJ/mol
Entropy at 298.15 K (vibrations below 60 cm^-1 counted as 60): 434.3 J/(mol K)
Rotational constants (GHz): 1.630, 0.430, 0.388

C1C[C@@H]2C[C@@H]3CCS[C@H]3C[C@@H]2CN1, C11H19NS:

32
C1C[C@@H]2C[C@@H]3CCS[C@H]3C[C@@H]2CN1
C -1.0056 -0.1375 -1.3807
C 0.5946 0.8256 2.9043
H -0.8669 -1.7989 1.6189
H 0.7650 1.3583 0.0619
C 1.3695 -0.3034 2.2301
H 1.3349 -1.1820 2.8813
H 0.9934 1.0160 3.9005
H 0.7081 1.7525 2.3369
H 0.8649 -1.0508 -1.7971
C 0.7842 -0.6705 0.8648
N -0.8355 0.5588 3.0202
C -0.7323 -0.9123 0.9885
C 0.5035 -0.0470 -1.5382
H -1.3732 1.1590 1.1208
H 2.4217 -0.0264 2.1232
H -2.4688 -1.2677 -0.2544
H 1.2387 -1.6139 0.5421
H -0.4485 1.0500 -4.5772
S -1.6389 -0.4191 -3.0636
H -1.0439 -2.1727 -0.7475
H 1.7711 0.9027 -3.0401
C -1.4180 0.2465 1.7198
H -2.4754 0.0147 1.8586
H -0.9736 -0.2307 3.6413
H 0.4025 1.8728 -2.4881
H 0.3714 -0.5050 -4.3904
H -1.3772 0.8343 -1.0465
C 0.7243 0.8587 -2.7370
C -0.1470 0.2913 -3.8599
C 1.1273 0.3640 -0.2151
C -1.3842 -1.2049 -0.3704
H 2.2139 0.4380 -0.3071

Frequencies (harmonic, cm-1): 82, 95, 147, 167, 228, 236, 285, 308, 343, 362, 388, 445, 467, 488, 501, 564, 613, 621, 698, 751, 795, 818, 851, 861, 879, 882, 927, 946, 970, 987, 998, 1013, 1015, 1036, 1063, 1078, 1103, 1125, 1134, 1144, 1152, 1174, 1178, 1209, 1220, 1235, 1256, 1278, 1288, 1296, 1304, 1321, 1334, 1341, 1351, 1358, 1373, 1383, 1387, 1396, 1400, 1406, 1415, 1480, 1486, 1490, 1493, 1494, 1502, 1505, 1506, 2990, 2994, 3002, 3017, 3021, 3026, 3030, 3033, 3036, 3041, 3060, 3066, 3068, 3074, 3081, 3090, 3091, 3127, 3493
Zero-point energy: 764 kJ/mol
Entropy at 298.15 K (vibrations below 60 cm^-1 counted as 60): 433.0 J/(mol K)
Rotational constants (GHz): 1.599, 0.437, 0.384

CCC(=O)CCl, C4H7ClO:

13
CCC(=O)CCl
C 0.8229 0.7869 1.5626
H -1.0140 -1.9581 -1.2285
C -0.6666 -0.9960 -1.6001
H 1.1840 -0.1290 2.0257
C 0.3028 -0.4154 -0.5815
H -1.1105 0.0098 0.9302
H -0.5897 1.3945 0.0296
H -0.1447 -1.1414 -2.5391
Cl -2.1092 0.0001 -1.9039
C -0.2213 0.4830 0.5051
H 0.4034 1.4265 2.3363
O 1.4620 -0.7516 -0.6603
H 1.6807 1.2907 1.1240

Frequencies (harmonic, cm-1): 37, 88, 173, 212, 276, 404, 464, 583, 727, 757, 835, 893, 1010, 1082, 1095, 1175, 1210, 1281, 1291, 1394, 1425, 1454, 1460, 1503, 1508, 1772, 3041, 3057, 3077, 3087, 3134, 3140, 3168
Zero-point energy: 274 kJ/mol
Entropy at 298.15 K (vibrations below 60 cm^-1 counted as 60): 357.0 J/(mol K)
Rotational constants (GHz): 5.276, 1.623, 1.286

CCO[C@@H]1CCC[C@@H]1NCP(C)C, C10H22NOP:

35
CCO[C@@H]1CCC[C@@H]1NCP(C)C
O 0.6890 -0.5240 1.9207
H -1.2336 -2.3899 3.8821
H -1.0202 2.2061 -3.3521
H 0.5410 -1.9793 -0.6166
C 2.6242 0.6788 -0.9198
H -0.6941 -0.5191 -2.6056
P -2.5276 0.8818 -1.9892
H 3.2498 0.6487 1.1985
H -0.6659 2.4319 -1.6250
H -2.1631 1.6439 0.3340
C 0.1178 -1.7502 2.3415
C -0.7816 -1.4676 3.5200
H -3.4763 0.4467 0.2116
H 3.6892 0.7144 -1.1417
H -0.2119 -1.0157 4.3295
C 1.9698 -0.5862 -1.5071
H -0.4513 -2.2051 1.5229
H -0.7023 0.0637 0.2663
C 1.5650 -0.6707 0.8226
C -1.4606 2.3280 -2.3629
C 0.8636 -0.9334 -0.5168
H 2.6862 -1.4097 -1.5467
H 0.9161 -2.4490 2.6161
H -2.0711 3.2305 -2.3768
H -1.5765 -0.7807 3.2343
C -3.0097 1.3085 -0.2664
H 2.1703 1.5678 -1.3517
H 1.5893 -0.4361 -2.5166
N -0.2510 -0.0047 -0.6373
H 2.2515 -1.5047 1.0170
H -1.7194 -1.3336 -1.4390
C -1.2162 -0.3789 -1.6556
H -3.7479 2.1089 -0.2973
H 1.7139 1.4547 0.9105
C 2.3437 0.6244 0.5968

Frequencies (harmonic, cm-1): 18, 38, 58, 72, 86, 94, 135, 160, 183, 192, 212, 239, 250, 260, 269, 276, 335, 384, 420, 437, 599, 648, 673, 683, 724, 740, 769, 795, 825, 828, 842, 858, 894, 911, 916, 922, 951, 969, 977, 1018, 1037, 1078, 1101, 1121, 1136, 1165, 1183, 1190, 1205, 1219, 1235, 1268, 1287, 1301, 1307, 1308, 1311, 1324, 1331, 1345, 1359, 1385, 1396, 1410, 1444, 1463, 1468, 1470, 1483, 1485, 1489, 1492, 1494, 1502, 1508, 1515, 1534, 2945, 2960, 2985, 2993, 3023, 3026, 3031, 3044, 3047, 3055, 3068, 3077, 3097, 3112, 3112, 3120, 3122, 3126, 3127, 3129, 3133, 3521
Zero-point energy: 825 kJ/mol
Entropy at 298.15 K (vibrations below 60 cm^-1 counted as 60): 537.2 J/(mol K)
Rotational constants (GHz): 0.805, 0.461, 0.340

C#C[C@@H]1CC[C@@H]2[C@@H](CCO1)C[C@](O)(N(C)C)C[C@@H]2OC, C16H27NO3:

47
C#C[C@@H]1CC[C@@H]2[C@@H](CCO1)C[C@](O)(N(C)C)C[C@@H]2OC
H 1.5223 -0.9129 -0.0055
H -2.2058 -2.1892 3.0319
H 0.0190 1.6581 2.0020
H 0.1166 -1.9721 2.1218
C -2.0257 -1.6479 2.1008
H 1.6453 2.0339 3.5853
H 2.9366 3.0193 -2.9994
O -0.7482 2.1707 -0.8001
C -1.4043 -2.3494 -1.1994
H 0.8270 3.2294 -3.9644
H -5.8304 -3.9716 1.4269
H 1.5203 2.7654 0.5384
C 0.5116 2.4001 -3.3335
C 0.6435 0.9661 1.4237
H -0.6370 3.1245 -0.7270
C -0.2404 -0.1879 0.9260
H -1.5708 -1.7810 -2.1126
H 3.1424 2.6147 -1.3014
C 2.6064 2.3490 -2.2078
H -0.5653 2.4504 -3.2016
H 2.3198 1.2446 0.1466
H -0.4334 -0.5978 3.0198
H -2.7175 -0.8028 2.0822
C -3.7487 -3.1261 1.1273
H 2.8891 1.3261 -2.4988
C 0.3919 0.1899 -1.4551
C -0.5864 -1.1362 2.0841
C 0.4698 -0.8058 -0.2910
H 2.9425 2.0264 2.3712
H 0.6798 -2.5352 -1.5415
H -1.1678 0.2636 0.5752
C 2.3306 1.3934 3.0200
C 1.3462 1.7188 0.2804
C -2.4016 -2.5683 0.9474
N 1.1735 2.5186 -2.0387
H 0.2182 -2.9029 0.0968
O -2.3528 -1.8476 -0.2761
C -4.8550 -3.5762 1.2903
H 0.7597 1.4652 -3.8538
H -1.6154 -3.4015 -1.4231
H -1.6973 -3.4054 0.9125
C 0.5611 1.6560 -1.0218
H 1.1637 -0.0579 -2.1888
O 1.6248 0.4147 2.2959
H -0.5731 0.1125 -1.9562
H 2.9832 0.8702 3.7138
C 0.0317 -2.2060 -0.7227

Frequencies (harmonic, cm-1): 43, 58, 66, 91, 95, 108, 134, 141, 161, 178, 214, 221, 231, 247, 262, 264, 286, 302, 312, 342, 353, 356, 361, 379, 411, 423, 433, 466, 478, 492, 522, 538, 540, 576, 594, 617, 642, 663, 664, 768, 816, 829, 853, 868, 885, 908, 924, 957, 965, 986, 1004, 1035, 1044, 1045, 1060, 1070, 1085, 1087, 1107, 1124, 1133, 1137, 1157, 1159, 1171, 1178, 1186, 1193, 1202, 1217, 1231, 1255, 1268, 1271, 1290, 1300, 1305, 1314, 1324, 1336, 1337, 1343, 1367, 1379, 1385, 1389, 1396, 1401, 1407, 1413, 1424, 1429, 1440, 1467, 1476, 1478, 1479, 1481, 1492, 1498, 1502, 1506, 1509, 1514, 1517, 1519, 1526, 2171, 2951, 2971, 2990, 2994, 2997, 3003, 3019, 3026, 3034, 3036, 3038, 3039, 3051, 3066, 3080, 3085, 3086, 3088, 3092, 3094, 3096, 3108, 3132, 3141, 3148, 3463, 3786
Zero-point energy: 1096 kJ/mol
Entropy at 298.15 K (vibrations below 60 cm^-1 counted as 60): 604.2 J/(mol K)
Rotational constants (GHz): 0.528, 0.224, 0.180